**Calculated bond lengths and angles of C[C@@H]1C[C@H](Cc2ccccc2)OC1=O (gas phase, atoms numbered as in the SMILES, hydrogens last)**

bond: length (Å)
C1-C2: 1.516
C2-C3: 1.523
C3-C4: 1.524
C4-C5: 1.522
C5-C6: 1.504
C6:C7: 1.394
C7:C8: 1.391
C8:C9: 1.390
C9:C10: 1.391
C10:C11: 1.390
C4-O12: 1.444
O12-C13: 1.356
C13=O14: 1.196
C13-C2: 1.518
C11:C6: 1.396

angle: value (degrees)
C1-C2-C3: 116.3
C1-C2-C13: 112.5
C3-C2-C13: 102.2
C2-C3-C4: 102.7
C3-C4-C5: 116.4
C3-C4-O12: 104.9
C5-C4-O12: 108.8
C4-C5-C6: 114.1
C5-C6-C7: 120.6
C5-C6-C11: 120.8
C7-C6-C11: 118.7
C6-C7-C8: 120.9
C7-C8-C9: 120.0
C8-C9-C10: 119.6